# Effects of one substituent (calculated, gas phase, 298.15 K, ±2 kJ/mol)

## Bond dissociation enthalpy

substituent: molecule, product, bond dissociation enthalpy (kJ/mol)
H: 2-cyclopropylpyridine (c1ccc(C2CC2)nc1), [c]1ccc(C2CC2)nc1 + [H], 469
dimethylamino: CN(C)c1cccnc1C1CC1, CN(C)c1c[c]cnc1C1CC1 + [H], 472
hydroxy: Oc1cccnc1C1CC1, Oc1c[c]cnc1C1CC1 + [H], 474
methylthio: CSc1cccnc1C1CC1, CSc1c[c]cnc1C1CC1 + [H], 475
ethyl: CCc1cccnc1C1CC1, CCc1c[c]cnc1C1CC1 + [H], 475
vinyl: C=Cc1cccnc1C1CC1, C=Cc1c[c]cnc1C1CC1 + [H], 475
methoxymethyl: COCc1cccnc1C1CC1, COCc1c[c]cnc1C1CC1 + [H], 475
acetoxy: CC(=O)Oc1cccnc1C1CC1, CC(=O)Oc1c[c]cnc1C1CC1 + [H], 476
formyl: O=Cc1cccnc1C1CC1, O=Cc1c[c]cnc1C1CC1 + [H], 477

cyclobutyl: CS(=O)CSC(=O)CC1CCC1, CS(=O)[CH]SC(=O)CC1CCC1 + [H], 396
amino: CS(=O)CSC(=O)CN, CS(=O)[CH]SC(=O)CN + [H], 396
4-aminophenyl: CS(=O)CSC(=O)Cc1ccc(N)cc1, CS(=O)[CH]SC(=O)Cc1ccc(N)cc1 + [H], 397
tert-butyl: CS(=O)CSC(=O)CC(C)(C)C, CS(=O)[CH]SC(=O)CC(C)(C)C + [H], 397
H: CC(=O)SCS(C)=O, CC(=O)S[CH]S(C)=O + [H], 398
phenyl: CS(=O)CSC(=O)Cc1ccccc1, CS(=O)[CH]SC(=O)Cc1ccccc1 + [H], 402
benzyl: CS(=O)CSC(=O)CCc1ccccc1, CS(=O)[CH]SC(=O)CCc1ccccc1 + [H], 402
methoxycarbonyl: COC(=O)CC(=O)SCS(C)=O, COC(=O)CC(=O)S[CH]S(C)=O + [H], 403
aminomethyl: CS(=O)CSC(=O)CCN, CS(=O)[CH]SC(=O)CCN + [H], 403
trifluoromethoxy: CS(=O)CSC(=O)COC(F)(F)F, CS(=O)[CH]SC(=O)COC(F)(F)F + [H], 403
trimethylsilyl: CS(=O)CSC(=O)C[Si](C)(C)C, CS(=O)[CH]SC(=O)C[Si](C)(C)C + [H], 404

## Deprotonation enthalpy

substituent: molecule, product, deprotonation enthalpy (kJ/mol)
nitro: O=C(NC[N+](=O)[O-])c1cccc(Br)c1, O=C(N[CH-][N+](=O)[O-])c1cccc(Br)c1, 1417
formyl: O=CCNC(=O)c1cccc(Br)c1, O=C[CH-]NC(=O)c1cccc(Br)c1, 1437
acetyl: CC(=O)CNC(=O)c1cccc(Br)c1, CC(=O)[CH-]NC(=O)c1cccc(Br)c1, 1449
carboxy: O=C(O)CNC(=O)c1cccc(Br)c1, O=C(O)[CH-]NC(=O)c1cccc(Br)c1, 1464
methoxycarbonyl: COC(=O)CNC(=O)c1cccc(Br)c1, COC(=O)[CH-]NC(=O)c1cccc(Br)c1, 1477
cyano: N#CCNC(=O)c1cccc(Br)c1, N#C[CH-]NC(=O)c1cccc(Br)c1, 1485
carbamoyl: NC(=O)CNC(=O)c1cccc(Br)c1, NC(=O)[CH-]NC(=O)c1cccc(Br)c1, 1486
methylsulfonyl: CS(=O)(=O)CNC(=O)c1cccc(Br)c1, CS(=O)(=O)[CH-]NC(=O)c1cccc(Br)c1, 1487